**Conformers, calculated (gas phase, atoms numbered as in the SMILES, hydrogens last, from a machine-learned potential, ±0.4 kJ/mol)**

NS(=O)(=O)[C@@]12CCCC[C@H]1[C@@H](NC(=O)c1ncncn1)CC2

conformer: shape, relative energy (kJ/mol)
1: H23-N1-S2-O3 -118°; N1-S2-C5-C6 -83°; C10-C11-N12-C13 -86°; C11-N12-C13-O14 -8°; N12-C13-C15-N16 -37°; S2 on C5 axial; C22 on C5 equatorial; C11 on C10 equatorial; hydrogen bond N1-H···N16 2.16 Å; hydrogen bond N12-H···O3 1.99 Å, 0.00
2: H23-N1-S2-O3 -119°; N1-S2-C5-C6 56°; C10-C11-N12-C13 -93°; C11-N12-C13-O14 -3°; N12-C13-C15-N16 177°; S2 on C5 axial; C22 on C5 equatorial; C11 on C10 equatorial; hydrogen bond N12-H···O4 2.09 Å, 0.50
3: H23-N1-S2-O3 -133°; N1-S2-C5-C6 150°; C10-C11-N12-C13 -177°; C11-N12-C13-O14 7°; N12-C13-C15-N16 40°; S2 on C5 axial; C22 on C5 equatorial; C11 on C10 equatorial; hydrogen bond N1-H···N16 2.13 Å; hydrogen bond N12-H···O4 2.12 Å, 3.85

NS(=O)(=O)[C@@]12CCCC[C@H]1[C@H](NC(=O)c1ncncn1)CC2

1: H23-N1-S2-O3 3°; N1-S2-C5-C6 62°; C10-C11-N12-C13 -61°; C11-N12-C13-O14 0°; N12-C13-C15-N16 1°; S2 on C5 axial; C22 on C5 equatorial; C11 on C10 equatorial, 0.00
2: H23-N1-S2-O3 131°; N1-S2-C5-C6 60°; C10-C11-N12-C13 94°; C11-N12-C13-O14 0°; N12-C13-C15-N16 179°; S2 on C5 axial; C22 on C5 equatorial; C11 on C10 equatorial, 6.36
3: H23-N1-S2-O3 -127°; N1-S2-C5-C6 61°; C10-C11-N12-C13 161°; C11-N12-C13-O14 -2°; N12-C13-C15-N16 176°; S2 on C5 axial; C22 on C5 equatorial; C11 on C10 equatorial, 8.49
4: H23-N1-S2-O3 123°; N1-S2-C5-C6 168°; C10-C11-N12-C13 117°; C11-N12-C13-O14 0°; N12-C13-C15-N16 1°; S2 on C5 axial; C22 on C5 equatorial; C11 on C10 equatorial, 8.72
5: H23-N1-S2-O3 -7°; N1-S2-C5-C6 169°; C10-C11-N12-C13 102°; C11-N12-C13-O14 1°; N12-C13-C15-N16 0°; S2 on C5 axial; C22 on C5 equatorial; C11 on C10 equatorial, 8.82

NS(=O)(=O)[C@@]12CCCC[C@H]1CCC2

1: H14-N1-S2-O3 -124°; N1-S2-C5-C6 57°; S2 on C5 axial; C13 on C5 equatorial; C11 on C10 equatorial, 0.00
2: H14-N1-S2-O3 -127°; N1-S2-C5-C6 166°; S2 on C5 axial; C13 on C5 equatorial; C11 on C10 equatorial, 5.08
3: H14-N1-S2-O3 127°; N1-S2-C5-C6 -69°; S2 on C5 axial; C13 on C5 equatorial; C11 on C10 equatorial, 10.07
4: H14-N1-S2-O3 0°; N1-S2-C5-C6 62°, 17.04
5: H14-N1-S2-O3 -6°; N1-S2-C5-C6 173°, 25.21

NS(=O)(=O)[C@@]12CCCCC[C@H]1NCCC2

1: H16-N1-S2-O3 122°; N1-S2-C5-C6 64°; S2 on C5 axial; C6 on C5 equatorial; C10 on C11 equatorial, 0.00
2: H16-N1-S2-O3 -4°; N1-S2-C5-C6 -51°; S2 on C5 axial; C6 on C5 equatorial; C10 on C11 equatorial; hydrogen bond N12-H···O3 2.15 Å, 0.13
3: H16-N1-S2-O3 -63°; N1-S2-C5-C6 168°; S2 on C5 axial; C6 on C5 equatorial; C10 on C11 equatorial; hydrogen bond N1-H···N12 2.22 Å, 0.15
4: H16-N1-S2-O3 167°; N1-S2-C5-C6 175°; S2 on C5 axial; C6 on C5 equatorial; C10 on C11 equatorial; hydrogen bond N1-H···N12 2.10 Å, 0.83
5: H16-N1-S2-O3 5°; N1-S2-C5-C6 46°; S2 on C5 axial; C6 on C5 equatorial; C10 on C11 equatorial, 9.74

NS(=O)(=O)[C@@]12CCCCCC[C@@H]1CCCCN2

1: H18-N1-S2-O3 -32°; N1-S2-C5-C6 46°; hydrogen bond N17-H···O4 2.18 Å, 0.00
2: H18-N1-S2-O3 110°; N1-S2-C5-C6 47°, 4.23
3: H18-N1-S2-O3 126°; N1-S2-C5-C6 68°, 5.85
4: H18-N1-S2-O3 126°; N1-S2-C5-C6 -50°, 8.36
5: H18-N1-S2-O3 -5°; N1-S2-C5-C6 -64°, 9.47

NS(=O)(=O)[C@@]12CCCCO[C@@]1(CO[C@H]1C[C@@H](Cl)C1)CCC2

1: H22-N1-S2-O3 -160°; N1-S2-C5-C6 -82°; O10-C11-C12-O13 51°; C11-C12-O13-C14 169°; C12-O13-C14-C15 -175°; hydrogen bond N1-H···O10 2.06 Å, 0.00
2: H22-N1-S2-O3 -68°; N1-S2-C5-C6 -142°; O10-C11-C12-O13 54°; C11-C12-O13-C14 175°; C12-O13-C14-C15 73°; hydrogen bond N1-H···O10 2.07 Å, 2.09
3: H22-N1-S2-O3 122°; N1-S2-C5-C6 62°; O10-C11-C12-O13 53°; C11-C12-O13-C14 174°; C12-O13-C14-C15 -174°, 5.33
4: H22-N1-S2-O3 -7°; N1-S2-C5-C6 65°; O10-C11-C12-O13 167°; C11-C12-O13-C14 -170°; C12-O13-C14-C15 74°, 7.08